**Conformers of CCC/C=C\Br, computed (isolated molecules, atoms numbered as in the SMILES, hydrogens last, ±0.4 kJ/mol)**

| conformer | shape | energy above the lowest (kJ/mol) |
| --- | --- | --- |
| 1 | C1-C2-C3-C4 66°; C2-C3-C4-C5 -114° | 0.00 |
| 2 | C1-C2-C3-C4 -178°; C2-C3-C4-C5 -113° | 0.29 |
| 3 | C1-C2-C3-C4 -62°; C2-C3-C4-C5 -93° | 2.12 |
| 4 | C1-C2-C3-C4 180°; C2-C3-C4-C5 0° | 16.72 |